Effects of one substituent, computed (gas phase, 298.15 K, from a machine-learned potential, ±0.5 kcal/mol)

**Addition of bromine to the C=C bond with BrBr**

substituent: molecule | product | reaction enthalpy (kcal/mol)
4-aminophenyl: C#CC1=CC(c2ccc(N)cc2)C1 | C#CC1(Br)CC(c2ccc(N)cc2)C1Br | -28.6
methoxy: C#CC1=CC(OC)C1 | C#CC1(Br)CC(OC)C1Br | -27.9
4-fluorophenyl: C#CC1=CC(c2ccc(F)cc2)C1 | C#CC1(Br)CC(c2ccc(F)cc2)C1Br | -27.9
cyanomethyl: C#CC1=CC(CC#N)C1 | C#CC1(Br)CC(CC#N)C1Br | -27.5
H: C#CC1=CCC1 | C#CC1(Br)CCC1Br | -27.3

**Bond dissociation enthalpy**

substituent: molecule | product | bond dissociation enthalpy (kcal/mol)
tert-butyl: CC(=O)Nc1cccc(C(C)(C)C)c1 | CC(=O)Nc1c[c]cc(C(C)(C)C)c1 + [H] | 112.5
aminomethyl: CC(=O)Nc1cccc(CN)c1 | CC(=O)Nc1c[c]cc(CN)c1 + [H] | 112.5
acetyl: CC(=O)Nc1cccc(C(C)=O)c1 | CC(=O)Nc1c[c]cc(C(C)=O)c1 + [H] | 112.8
ethynyl: C#Cc1cccc(NC(C)=O)c1 | C#Cc1c[c]cc(NC(C)=O)c1 + [H] | 112.9
cyclopropyl: CC(=O)Nc1cccc(C2CC2)c1 | CC(=O)Nc1c[c]cc(C2CC2)c1 + [H] | 112.9

tert-butyl: CC(C)(C)c1ccc2c(S(C)(=O)=O)c[nH]c2c1 | CC(C)(C)c1ccc2c(S(C)(=O)=O)[c][nH]c2c1 + [H] | 121.4
hydroxymethyl: CS(=O)(=O)c1c[nH]c2cc(CO)ccc12 | CS(=O)(=O)c1[c][nH]c2cc(CO)ccc12 + [H] | 121.5
methylthio: CSc1ccc2c(S(C)(=O)=O)c[nH]c2c1 | CSc1ccc2c(S(C)(=O)=O)[c][nH]c2c1 + [H] | 121.5
amino: CS(=O)(=O)c1c[nH]c2cc(N)ccc12 | CS(=O)(=O)c1[c][nH]c2cc(N)ccc12 + [H] | 121.5
ethynyl: C#Cc1ccc2c(S(C)(=O)=O)c[nH]c2c1 | C#Cc1ccc2c(S(C)(=O)=O)[c][nH]c2c1 + [H] | 121.6